Computed tautomers (isolated molecules, 298.15 K, ±0.4 kcal/mol)

tautomer A: tautomer B | ΔH (A to B) (kcal/mol) | ΔG (A to B) (kcal/mol)
- O=C(NCS)OCCl: OC(=NCS)OCCl | 19.3 | 19.9
- O=C(NCS)OCO: OCOC(O)=NCS | 19.2 | 19.3